## Tautomers (calculated, isolated molecules, 298.15 K, ±1.2 kJ/mol)

tautomer A: tautomer B | ΔH (A to B) (kJ/mol) | ΔG (A to B) (kJ/mol)
C=C(O)C=CC#CC: CC#CC=CC(C)=O | -38 | -41
CC#CCC=N: CC#CC=CN | -17 | -17
CC#CCC=O: CC#CC=CO | 6 | 9
C=C(O)C=CBr: CC(=O)C=CBr | -39 | -42